Computed conformers (gas phase, atoms numbered as in the SMILES, hydrogens last, machine-learned potential, ±0.1 kcal/mol)

CC(C)(C)c1occc1CN

conformer,shape,relative energy (kcal/mol)
1,C1-C2-C5-O6 -163°; C8-C9-C10-N11 -106°; C9-C10-N11-H25 54°,0.00
2,C1-C2-C5-O6 120°; C8-C9-C10-N11 52°; C9-C10-N11-H25 61°,0.88

c1cc2cc(NC[C@H]3CC[C@H]4CCC[C@@H]4C3)ccc2o1

conformer,shape,relative energy (kcal/mol)
1,C4-C5-N6-C7 -17°; C5-N6-C7-C8 -175°; N6-C7-C8-C9 172°; C7 on C8 axial; C12 on C11 equatorial; C14 on C15 equatorial,0.00
2,C4-C5-N6-C7 -25°; C5-N6-C7-C8 -63°; N6-C7-C8-C9 173°; C7 on C8 axial; C12 on C11 equatorial; C14 on C15 equatorial,0.27
3,C4-C5-N6-C7 -17°; C5-N6-C7-C8 -172°; N6-C7-C8-C9 69°; C7 on C8 axial; C12 on C11 equatorial; C14 on C15 equatorial,0.45
4,C4-C5-N6-C7 161°; C5-N6-C7-C8 -174°; N6-C7-C8-C9 174°; C7 on C8 axial; C12 on C11 equatorial; C14 on C15 equatorial,0.67
5,C4-C5-N6-C7 -163°; C5-N6-C7-C8 -90°; N6-C7-C8-C9 172°; C7 on C8 axial; C12 on C11 equatorial; C14 on C15 equatorial,1.21

c1cc2cc(NC[C@H]3CC[C@@H]4CCC[C@H]4C3)ccc2o1

conformer,shape,relative energy (kcal/mol)
1,C4-C5-N6-C7 -24°; C5-N6-C7-C8 -63°; N6-C7-C8-C9 175°; C7 on C8 equatorial; C12 on C11 equatorial; C14 on C15 equatorial,0.00
2,C4-C5-N6-C7 18°; C5-N6-C7-C8 177°; N6-C7-C8-C9 65°; C7 on C8 equatorial; C12 on C11 equatorial; C14 on C15 equatorial,0.34
3,C4-C5-N6-C7 148°; C5-N6-C7-C8 -57°; N6-C7-C8-C9 179°; C7 on C8 equatorial; C12 on C11 equatorial; C14 on C15 equatorial,0.35
4,C4-C5-N6-C7 148°; C5-N6-C7-C8 -56°; N6-C7-C8-C9 -179°; C7 on C8 equatorial; C12 on C11 equatorial; C14 on C15 equatorial,0.38
5,C4-C5-N6-C7 15°; C5-N6-C7-C8 175°; N6-C7-C8-C9 170°; C7 on C8 equatorial; C12 on C11 equatorial; C14 on C15 equatorial,0.46